Calculated conformers (gas phase, atoms numbered as in the SMILES, hydrogens last, ±0.1 kcal/mol)

C=C/C=C(\C(=O)CC)c1ccc(N)cc1

{"conformer": "1", "shape": "C1-C2-C3-C4 -179°; C3-C4-C5-O6 -49°; C4-C5-C7-C8 179°; C3-C4-C9-C10 -39°; C11-C12-N13-H27 -26°", "energy_above_the_lowest_kcal_per_mol": 0.00}
{"conformer": "2", "shape": "C1-C2-C3-C4 -180°; C3-C4-C5-O6 -41°; C4-C5-C7-C8 -169°; C3-C4-C9-C10 136°; C11-C12-N13-H27 26°", "energy_above_the_lowest_kcal_per_mol": 0.05}
{"conformer": "3", "shape": "C1-C2-C3-C4 178°; C3-C4-C5-O6 61°; C4-C5-C7-C8 -172°; C3-C4-C9-C10 31°; C11-C12-N13-H27 156°", "energy_above_the_lowest_kcal_per_mol": 0.10}
{"conformer": "4", "shape": "C1-C2-C3-C4 -179°; C3-C4-C5-O6 -45°; C4-C5-C7-C8 -59°; C3-C4-C9-C10 -40°; C11-C12-N13-H27 157°", "energy_above_the_lowest_kcal_per_mol": 0.28}
{"conformer": "5", "shape": "C1-C2-C3-C4 -179°; C3-C4-C5-O6 -101°; C4-C5-C7-C8 62°; C3-C4-C9-C10 150°; C11-C12-N13-H27 -25°", "energy_above_the_lowest_kcal_per_mol": 1.40}

CC(C)c1cnncc1NS(=O)(=O)c1ncno1

{"conformer": "1", "shape": "C1-C2-C4-C5 25°; C8-C9-N10-S11 -52°; C9-N10-S11-O12 51°; N10-S11-C14-N15 -27°", "energy_above_the_lowest_kcal_per_mol": 0.00}
{"conformer": "2", "shape": "C1-C2-C4-C5 -63°; C8-C9-N10-S11 -102°; C9-N10-S11-O12 -179°; N10-S11-C14-N15 30°", "energy_above_the_lowest_kcal_per_mol": 0.04}
{"conformer": "3", "shape": "C1-C2-C4-C5 -117°; C8-C9-N10-S11 -29°; C9-N10-S11-O12 -170°; N10-S11-C14-N15 -27°", "energy_above_the_lowest_kcal_per_mol": 1.84}